Computed proton affinity by substituent (gas phase, 298.15 K, machine-learned potential, ±0.03 eV):

substituent,molecule,product,proton affinity (eV)
nitro,O=[N+]([O-])c1nc(Cc2ccccc2)cs1,O=[N+]([O-])c1[nH+]c(Cc2ccccc2)cs1,9.115
trifluoromethyl,FC(F)(F)c1nc(Cc2ccccc2)cs1,FC(F)(F)c1[nH+]c(Cc2ccccc2)cs1,9.266
carboxy,O=C(O)c1nc(Cc2ccccc2)cs1,O=C(O)c1[nH+]c(Cc2ccccc2)cs1,9.563
mercapto,Sc1nc(Cc2ccccc2)cs1,Sc1[nH+]c(Cc2ccccc2)cs1,9.668
H,c1ccc(Cc2cscn2)cc1,c1ccc(Cc2csc[nH+]2)cc1,9.714
ethynyl,C#Cc1nc(Cc2ccccc2)cs1,C#Cc1[nH+]c(Cc2ccccc2)cs1,9.745
methoxy,COc1nc(Cc2ccccc2)cs1,COc1[nH+]c(Cc2ccccc2)cs1,9.785
vinyl,C=Cc1nc(Cc2ccccc2)cs1,C=Cc1[nH+]c(Cc2ccccc2)cs1,9.849
methyl,Cc1nc(Cc2ccccc2)cs1,Cc1[nH+]c(Cc2ccccc2)cs1,9.864
phenyl,c1ccc(Cc2csc(-c3ccccc3)n2)cc1,c1ccc(Cc2csc(-c3ccccc3)[nH+]2)cc1,9.950
isopropyl,CC(C)c1nc(Cc2ccccc2)cs1,CC(C)c1[nH+]c(Cc2ccccc2)cs1,9.966
tert-butyl,CC(C)(C)c1nc(Cc2ccccc2)cs1,CC(C)(C)c1[nH+]c(Cc2ccccc2)cs1,10.027